**Electron affinities of radicals, calculated (gas phase, 298.15 K, ±2 kJ/mol)**

radical: anion, electron affinity (kJ/mol)
- [O]CC1C=COC1: [O-]CC1C=COC1, 205
- [O]CCC1C=COC1: [O-]CCC1C=COC1, 205
- [C]#CC1CCOCC1: [C-]#CC1CCOCC1, 296
- [CH2]C(=O)NC1CCOCC1: [CH2-]C(=O)NC1CCOCC1, 160
- CC(=O)[N]C1CCOCC1: CC(=O)[N-]C1CCOCC1, 274
- [CH2]S(=O)(=O)C1CCOCC1: [CH2-]S(=O)(=O)C1CCOCC1, 231
- CS(=O)(=O)[C]1CCOCC1: CS(=O)(=O)[C-]1CCOCC1, 190
- N#C[C]1CCOCC1: N#C[C-]1CCOCC1, 139